Reaction thermochemistry, calculated (gas phase, 298.15 K, ±2 to 4 kJ/mol):

reaction: heat of reaction (kJ/mol)
CN(c1nnno1)C(O)(F)OC(F)(F)C(=O)O + CN = CNC(=O)C(F)(F)OC(O)(F)N(C)c1nnno1 + O: -64.0
CN(c1nnno1)C(O)(F)OC(F)(F)C(=O)O + C = CC(=O)O + CN(c1nnno1)C(O)(F)OC(F)F: -30.2
CN(c1nnno1)C(O)(F)OC(F)(F)C(=O)O + C = CN(c1nnno1)C(O)(F)OC(C)(F)F + O=CO: -21.5
CN(c1nnno1)C(O)(F)OC(F)(F)C(=O)O + ClCl = O=C(O)C(F)(F)OC(O)(F)N(CCl)c1nnno1 + Cl: -106.1
CN(c1nnno1)C(O)(F)OC(F)(F)C(=O)O = CN(c1nnno1)C(O)(F)OC(F)F + O=C=O: -68.3
CN(c1nnno1)C(O)(F)OC(F)(F)C(=O)O + CO = COC(=O)C(F)(F)OC(O)(F)N(C)c1nnno1 + O: -31.7
CSCC(=O)Cc1cccs1 + CO = COC(O)(CSC)Cc1cccs1: -36.8
CSCC(=O)Cc1cccs1 + OO = CS(=O)CC(=O)Cc1cccs1 + O: -221.4
CSCC(=O)Cc1cccs1 + O = CSCC(O)(O)Cc1cccs1: -35.5
CSCC(=O)Cc1cccs1 + O[N+](=O)[O-] = CSCC(=O)Cc1sccc1[N+](=O)[O-] + O: -125.8
CSCC(=O)Cc1cccs1 + NO = CSCC(Cc1cccs1)=NO + O: -49.5
CSCC(=O)Cc1cccs1 + ClCl = CSCC(=O)C(Cl)c1cccs1 + Cl: -107.7
CSCC(=O)Cc1cccs1 + ClCl = CSCC(=O)Cc1cc(Cl)cs1 + Cl: -115.6
CSCC(=O)Cc1cccs1 + C#N = CSCC(O)(C#N)Cc1cccs1: -51.5
NCCOCC=O + C#N = N#CC(O)COCCN: -81.8
NCCOCC=O + C = CCN + COCC=O: 26.3
NCCOCC=O + ClCl = NCC(Cl)OCC=O + Cl: -145.6
NCCOCC=O + O = NCCOCC(O)O: -37.6
NCCOCC=O + OO = NCCOCC(=O)O + O: -376.7
NCCOCC=O + C = CCOCC=O + CN: 20.3
NCCOCC=O + CN = CN=CCOCCN + O: -22.6
NCCOCC=O + [H][H] = NCCOCCO: -83.7
O=C(O)CNS(=O)(=O)Cc1ccccc1 + O[N+](=O)[O-] = O=C(O)CNS(=O)(=O)Cc1cccc([N+](=O)[O-])c1 + O: -124.8
O=C(O)CNS(=O)(=O)Cc1ccccc1 + O[N+](=O)[O-] = O=C(O)CNS(=O)(=O)Cc1ccc([N+](=O)[O-])cc1 + O: -124.2
O=C(O)CNS(=O)(=O)Cc1ccccc1 = CNS(=O)(=O)Cc1ccccc1 + O=C=O: -25.5
O=C(O)CNS(=O)(=O)Cc1ccccc1 + ClCl = O=C(O)CNS(=O)(=O)Cc1cccc(Cl)c1 + Cl: -121.0
O=C(O)CNS(=O)(=O)Cc1ccccc1 + ClCl = O=C(O)C(Cl)NS(=O)(=O)Cc1ccccc1 + Cl: -106.4
O=C(O)CNS(=O)(=O)Cc1ccccc1 + C = CS(=O)(=O)NCC(=O)O + Cc1ccccc1: 18.7
O=C(O)CNS(=O)(=O)Cc1ccccc1 + CN = CNC(=O)CNS(=O)(=O)Cc1ccccc1 + O: -36.4
O=C(O)CNS(=O)(=O)Cc1ccccc1 + ClCl = O=C(O)CNS(=O)(=O)C(Cl)c1ccccc1 + Cl: -99.2
O=CC=CC(O)C1CO1 + Cl = O=CCC(Cl)C(O)C1CO1: -52.9
O=CC=CC(O)C1CO1 = O=CC=CC(=O)C1CO1 + [H][H]: 72.5
O=CC=CC(O)C1CO1 + CO = COC(O)C=CC(O)C1CO1: -35.0
O=CC=CC(O)C1CO1 = O=CC=CC=C1CO1 + O: 51.8
O=CC=CC(O)C1CO1 + OO = O=C(O)C=CC(O)C1CO1 + O: -365.4
O=CC=CC(O)C1CO1 + O = O=CC(O)CC(O)C1CO1: -37.8
O=CC=CC(O)C1CO1 + O = OC(O)C=CC(O)C1CO1: -11.0
O=CC=CC(O)C1CO1 + C = CC1CO1 + O=CC=CCO: 27.7
Oc1ccnc(OC2CCNC3NCCC32)c1 + ClCl = Oc1ccnc(OC2(Cl)CCNC3NCCC32)c1 + Cl: -123.2
Oc1ccnc(OC2CCNC3NCCC32)c1 + O[N+](=O)[O-] = O=[N+]([O-])c1c(O)ccnc1OC1CCNC2NCCC21 + O: -115.3
Oc1ccnc(OC2CCNC3NCCC32)c1 + ClCl = Oc1cc(Cl)nc(OC2CCNC3NCCC32)c1 + Cl: -127.5
Oc1ccnc(OC2CCNC3NCCC32)c1 + O[N+](=O)[O-] = O=[N+]([O-])c1cc(O)cc(OC2CCNC3NCCC32)n1 + O: -117.8
Oc1ccnc(OC2CCNC3NCCC32)c1 + ClCl = Oc1cc(OC2CCNC3NCCC32)ncc1Cl + Cl: -120.8
Oc1ccnc(OC2CCNC3NCCC32)c1 + ClCl = Oc1ccnc(OC2CCNC3NCC(Cl)C32)c1 + Cl: -119.8
O=c1ccoc(Br)c1 + Cl = O=c1ccoc(Cl)c1 + Br: 1.6
O=c1ccoc(Br)c1 + ClCl = O=c1ccoc(Br)c1Cl + Cl: -103.6
O=c1ccoc(Br)c1 + O[N+](=O)[O-] = O=c1ccoc(Br)c1[N+](=O)[O-] + O: -77.8
O=c1ccoc(Br)c1 + O[N+](=O)[O-] = O=c1cc(Br)oc([N+](=O)[O-])c1 + O: -88.8
O=c1ccoc(Br)c1 + ClCl = O=c1cc(Cl)oc(Br)c1 + Cl: -111.4
C=CC(SC=CC(F)F)c1ccccc1 + Cl = C=CC(SCC(Cl)C(F)F)c1ccccc1: -52.9
C=CC(SC=CC(F)F)c1ccccc1 + [H][H] = CCC(SC=CC(F)F)c1ccccc1: -125.7
C=CC(SC=CC(F)F)c1ccccc1 + O[N+](=O)[O-] = C=CC(SC=CC(F)F)c1ccccc1[N+](=O)[O-] + O: -111.1
C=CC(SC=CC(F)F)c1ccccc1 + ClCl = C=CC(SC=CC(F)F)c1cccc(Cl)c1 + Cl: -119.2
C=CC(SC=CC(F)F)c1ccccc1 + C=CC=C = FC(F)C=CSC(c1ccccc1)C1CC=CCC1: -166.9
C=CC(SC=CC(F)F)c1ccccc1 + ClCl = C=CC(SC=CC(F)F)c1ccc(Cl)cc1 + Cl: -121.7
C=CC(SC=CC(F)F)c1ccccc1 + C = C=CC + FC(F)C=CSCc1ccccc1: 15.0
C=CC(SC=CC(F)F)c1ccccc1 + Br = FC(F)C=CSC(CCBr)c1ccccc1: -72.0